# Tautomeric equilibria, calculated (isolated molecules, 298.15 K, ±0.4 kcal/mol)

tautomer A: tautomer B; ΔH (A to B) (kcal/mol); ΔG (A to B) (kcal/mol)
- COC(=O)C(=O)CS: COC(O)C(=O)C=S; 25.7; 25.8
- COC(=O)C(=O)CS: COC(O)=C(O)C=S; 15.0; 16.1
- COC(=O)C(=O)CS: COC(=O)C(O)C=S; 9.8; 9.9
- COC(=O)C(=O)CS: COC(=O)C(O)=CS; -2.3; -1.7
- O=C=Cc1ccccc1: OC#Cc1ccccc1; 30.9; 29.6